# Conformers of CC#C/C=C/C=C/C(C)=O, calculated (isolated molecules, atoms numbered as in the SMILES, hydrogens last, ±0.004 eV)

conformer: shape, energy above the lowest (eV)
1: C4-C5-C6-C7 180°; C6-C7-C8-C9 0°, 0.000
2: C4-C5-C6-C7 179°; C6-C7-C8-C9 179°, 0.011
3: C4-C5-C6-C7 -25°; C6-C7-C8-C9 2°, 0.142
4: C4-C5-C6-C7 24°; C6-C7-C8-C9 180°, 0.156